**Computed enthalpies of homolysis of CP(C)NNc1c([N+](=O)[O-])[nH]c(F)c1C(C)(C)Br (gas phase, 298.15 K, some bonds left out, machine-learned potential, ±3 kJ/mol)**

bond	radicals formed	enthalpy of homolysis (kJ/mol)
C-P	[CH3] + C[P]NNc1c([N+](=O)[O-])[nH]c(F)c1C(C)(C)Br	297.7
N-P	C[P]C + CC(C)(Br)c1c(F)[nH]c([N+](=O)[O-])c1N[NH]	253.1
N-N	CP(C)[NH] + CC(C)(Br)c1c(F)[nH]c([N+](=O)[O-])c1[NH]	163.6
C-N	CP(C)N[NH] + CC(C)(Br)c1[c]c([N+](=O)[O-])[nH]c1F	375.1
C-F	CP(C)NNc1c(C(C)(C)Br)[c][nH]c1[N+](=O)[O-] + [F]	531.7
C-C	CP(C)NNc1[c]c(F)[nH]c1[N+](=O)[O-] + C[C](C)Br	435.6
C-C	C[C](Br)c1c(F)[nH]c([N+](=O)[O-])c1NNP(C)C + [CH3]	345.7
C-Br	C[C](C)c1c(F)[nH]c([N+](=O)[O-])c1NNP(C)C + [Br]	254.1
C-H	[CH2]P(C)NNc1c([N+](=O)[O-])[nH]c(F)c1C(C)(C)Br + [H]	410.8
N-H	CP(C)[N]Nc1c([N+](=O)[O-])[nH]c(F)c1C(C)(C)Br + [H]	333.5
N-H	CP(C)N[N]c1c([N+](=O)[O-])[nH]c(F)c1C(C)(C)Br + [H]	301.0
N-H	CP(C)NNC1=C([N+](=O)[O-])[N]C(F)=C1C(C)(C)Br + [H]	328.9